Calculated conformers of FC(F)(F)c1ccc([C@@H]2CCN2)cc1 (isolated molecules, atoms numbered as in the SMILES, hydrogens last, ±0.4 kJ/mol)

conformer  shape                               ΔE (kJ/mol)
1          F1-C2-C5-C6 93°; C7-C8-C9-C10 81°   0.00
2          F1-C2-C5-C6 118°; C7-C8-C9-C10 83°  0.10
3          F1-C2-C5-C6 58°; C7-C8-C9-C10 72°   9.65
4          F1-C2-C5-C6 33°; C7-C8-C9-C10 -30°  14.22